Tautomers (computed, gas phase, 298.15 K, machine-learned potential, ±0.4 kcal/mol)

tautomer A	tautomer B	ΔH (A to B) (kcal/mol)	ΔG (A to B) (kcal/mol)
N=C(CN)CO	N=CC(N)CO	2.5	3.1
N=C(CN)CO	NC=C(N)CO	1.5	1.3
N=C(CN)CO	NCC(N)C=O	-1.9	-1.7
N=C(CN)CO	NCC(N)=CO	2.3	2.4
N=C(CO)CC(N)=O	NC(O)=CC(N)=CO	19.2	19.7
N=C(CO)CC(N)=O	NC(=O)C=C(N)CO	-4.8	-5.0
N=C(CO)CC(N)=O	N=C(O)CC(N)=CO	13.5	12.6
N=C(CO)CC(N)=O	NC(=O)CC(N)C=O	-3.2	-3.2
N=C(CO)CCCl	NC(=CO)CCCl	1.8	1.1
N=C(CO)CCCl	NC(C=O)CCCl	-3.7	-3.9
N=C(CO)CCCl	NC(=CCCl)CO	1.2	1.4
N=C(COC(F)(F)F)CC(=O)O	NC(=COC(F)(F)F)CC(=O)O	0.3	0.4
N=C(COC(F)(F)F)CC(=O)O	NC(C=C(O)O)=COC(F)(F)F	18.5	19.1
N=C(COC(F)(F)F)CC(=O)O	N=C(C=C(O)O)COC(F)(F)F	5.7	6.8
N=C(COC(F)(F)F)CC(=O)O	NC(=CC(=O)O)COC(F)(F)F	-7.9	-7.3
N=C(COC(F)(F)F)c1ccco1	NC(=COC(F)(F)F)c1ccco1	1.7	1.5
N=C(C[SiH3])c1ccc(F)cc1	NC(=C[SiH3])c1ccc(F)cc1	0.7	0.6